Bonds broken and formed (calculated, gas phase, 298.15 K, bond dissociation enthalpies in kcal/mol, from a machine-learned potential, ±0.6 kcal/mol)

C#Cc1ccc2nc(N)[nH]c2c1 + hydrogen sulfide, S → Nc1nc2ccc(S)cc2[nH]1 + acetylene, C#C: ΔH 10.5 kcal/mol
  broken: C-C in C#Cc1ccc2nc(N)[nH]c2c1 140.7, S-H in hydrogen sulfide, S 90.9
  formed: C-S in Nc1nc2ccc(S)cc2[nH]1 87.9, C-H in acetylene, C#C 133.2